**Tautomeric equilibria, computed (gas phase, 298.15 K, from a machine-learned potential, ±0.5 kcal/mol)**

| tautomer A | tautomer B | ΔH (A to B) (kcal/mol) | ΔG (A to B) (kcal/mol) |
| --- | --- | --- | --- |
| COC(O)=CC(C)CCN | COC(=O)CC(C)CCN | -20.6 | -21.4 |
| [O-][N+](O)=C1CN(Br)CCO1 | O=[N+]([O-])C1CN(Br)CCO1 | -12.7 | -12.4 |
| CN(C)c1cccc(C(O)=NCN)c1 | CN(C)c1cccc(C(=O)NCN)c1 | -11.6 | -12.4 |
| C#CCNC(O)=NCC | C#CCNC(=O)NCC | -17.1 | -17.1 |
| C#CCN=C(O)NCC | C#CCNC(=O)NCC | -14.3 | -14.8 |